Geometry (calculated, gas phase, Å, at the energy minimum)

C#Cc1cccc2cc(C(=O)OC)[nH]c12, C12H9NO2:

Rotational constants (GHz): 1.218, 0.368, 0.283

24
C#Cc1cccc2cc(C(=O)OC)[nH]c12 C12H9NO2
C 0.714 -2.707 -3.265
C -0.046 -2.378 -2.386
C -0.900 -1.942 -1.330
C -2.128 -2.531 -1.056
C -2.942 -2.073 -0.006
C -2.556 -1.018 0.799
C -1.321 -0.398 0.551
C -0.614 0.687 1.152
C 0.558 0.825 0.452
C 1.677 1.757 0.595
O 2.652 1.738 -0.122
O 1.494 2.621 1.598
C 2.564 3.558 1.769
N 0.617 -0.115 -0.550
C -0.515 -0.870 -0.509
H 1.365 -3.013 -4.046
H -2.456 -3.358 -1.669
H -3.890 -2.562 0.169
H -3.191 -0.676 1.603
H -0.916 1.292 1.988
H 2.684 4.158 0.871
H 2.273 4.176 2.610
H 3.493 3.035 1.977
H 1.383 -0.207 -1.194

CC(C)(C)[C@@H]1CC[C@@H](CO)CC1, C11H22O:

Rotational constants (GHz): 2.109, 0.439, 0.406

34
CC(C)(C)[C@@H]1CC[C@@H](CO)CC1 C11H22O
C -2.050 -0.707 -1.807
C -0.638 -1.244 -1.570
C 0.171 -1.084 -2.859
C -0.729 -2.741 -1.265
C 0.081 -0.516 -0.406
C -0.598 -0.699 0.954
C 0.205 -0.051 2.078
C 0.435 1.434 1.827
C 1.245 2.044 2.958
O 1.387 3.453 2.862
C 1.105 1.626 0.472
C 0.302 0.979 -0.653
H -2.682 -0.835 -0.928
H -2.042 0.350 -2.073
H -2.517 -1.250 -2.630
H 0.183 -0.054 -3.211
H -0.263 -1.696 -3.651
H 1.204 -1.408 -2.713
H -1.390 -2.948 -0.425
H 0.256 -3.152 -1.035
H -1.121 -3.276 -2.131
H 1.075 -0.980 -0.333
H -0.736 -1.757 1.175
H -1.594 -0.245 0.927
H 1.176 -0.553 2.161
H -0.306 -0.193 3.033
H -0.537 1.940 1.805
H 2.228 1.560 3.006
H 0.744 1.866 3.909
H 1.917 3.648 2.088
H 2.106 1.179 0.507
H 1.233 2.689 0.256
H 0.818 1.139 -1.600
H -0.666 1.483 -0.727

C=CC/C=C/OCCC=C, C9H14O:

Rotational constants (GHz): 4.480, 0.390, 0.383

24
C=CC/C=C/OCCC=C C9H14O
C -4.632 0.419 1.002
C -3.501 1.100 0.824
C -2.244 0.877 1.613
C -1.117 0.407 0.739
C 0.010 1.111 0.604
O 1.090 0.817 -0.159
C 1.001 -0.367 -0.936
C 2.301 -0.514 -1.702
C 3.476 -0.725 -0.799
C 4.269 -1.794 -0.845
H -5.505 0.608 0.394
H -4.710 -0.346 1.763
H -3.448 1.855 0.047
H -2.445 0.147 2.400
H -1.949 1.808 2.104
H -1.266 -0.521 0.203
H 0.162 2.042 1.134
H 0.840 -1.226 -0.279
H 0.151 -0.289 -1.620
H 2.443 0.388 -2.300
H 2.205 -1.356 -2.390
H 3.659 0.049 -0.064
H 4.108 -2.583 -1.569
H 5.101 -1.907 -0.165

OCCc1nsc2ccccc12, C9H9NOS:

Rotational constants (GHz): 1.672, 0.579, 0.440

21
OCCc1nsc2ccccc12 C9H9NOS
O 3.305 -0.944 -1.617
C 2.139 -0.651 -2.359
C 0.868 -0.874 -1.556
C 0.733 0.053 -0.386
N 1.721 0.840 -0.040
S 1.326 1.772 1.283
C -0.259 1.116 1.439
C -1.269 1.409 2.363
C -2.462 0.723 2.255
C -2.663 -0.241 1.250
C -1.667 -0.528 0.339
C -0.446 0.158 0.432
H 3.336 -0.292 -0.909
H 2.161 0.378 -2.729
H 2.144 -1.319 -3.218
H -0.002 -0.743 -2.206
H 0.844 -1.906 -1.195
H -1.121 2.149 3.137
H -3.259 0.930 2.955
H -3.610 -0.759 1.194
H -1.820 -1.271 -0.432

C=CCOCOCCC(=O)O, C7H12O4:

Rotational constants (GHz): 2.473, 0.426, 0.405

23
C=CCOCOCCC(=O)O C7H12O4
C 0.490 -2.796 -2.447
C 1.556 -2.144 -1.987
C 1.561 -0.678 -1.689
O 1.921 -0.413 -0.333
C 0.907 -0.740 0.575
O -0.212 0.092 0.462
C 0.065 1.438 0.810
C -1.263 2.142 0.943
C -2.029 1.651 2.143
O -1.539 1.243 3.162
O -3.361 1.755 1.966
H -0.445 -2.279 -2.619
H 0.524 -3.852 -2.668
H 2.485 -2.672 -1.805
H 0.585 -0.241 -1.913
H 2.316 -0.168 -2.285
H 0.535 -1.752 0.410
H 1.360 -0.644 1.563
H 0.607 1.472 1.759
H 0.675 1.914 0.041
H -1.107 3.214 1.078
H -1.864 2.006 0.046
H -3.766 1.454 2.789